Bonds broken and formed (calculated, gas phase, 298.15 K, bond dissociation enthalpies in kJ/mol, from a machine-learned potential, ±2 kJ/mol):

COc1cncn1C#N + Cl (hydrogen chloride) -> COc1c(Cl)ncn1C#N + [H][H] (hydrogen); broken C-H in COc1cncn1C#N 497.6, Cl-H in Cl (hydrogen chloride) 431.1; formed C-Cl in COc1c(Cl)ncn1C#N 410.0, H-H in [H][H] (hydrogen) 435.4; ΔH 928.7 - 845.4 = 83.3 kJ/mol

CC(C)COC(=O)CC(C)C + O (water) -> CC(C)COC(=O)CO + CCC (propane); broken C-C in CC(C)COC(=O)CC(C)C 354.9, O-H in O (water) 496.4; formed C-O in CC(C)COC(=O)CO 381.2, C-H in CCC (propane) 411.8; ΔH 851.3 - 793.0 = 58.3 kJ/mol